Bond dissociation enthalpy by substituent (calculated, gas phase, 298.15 K, ±0.5 kcal/mol):

substituent     molecule                product                          bond dissociation enthalpy (kcal/mol)
allyl           C=CCCC(=O)SCCl          C=CCCC(=O)[S] + [CH2]Cl          72.5
H               CC(=O)SCCl              CC(=O)[S] + [CH2]Cl              73.0
fluoro          O=C(CF)SCCl             O=C([S])CF + [CH2]Cl             73.1
4-chlorophenyl  O=C(Cc1ccc(Cl)cc1)SCCl  O=C([S])Cc1ccc(Cl)cc1 + [CH2]Cl  73.4
4-fluorophenyl  O=C(Cc1ccc(F)cc1)SCCl   O=C([S])Cc1ccc(F)cc1 + [CH2]Cl   73.4
acetyl          CC(=O)CC(=O)SCCl        CC(=O)CC(=O)[S] + [CH2]Cl        73.5
carboxy         O=C(O)CC(=O)SCCl        O=C(O)CC(=O)[S] + [CH2]Cl        73.6
difluoromethyl  O=C(CC(F)F)SCCl         O=C([S])CC(F)F + [CH2]Cl         73.7
trimethylsilyl  C[Si](C)(C)CC(=O)SCCl   C[Si](C)(C)CC(=O)[S] + [CH2]Cl   73.8

substituent      molecule                         product                                   bond dissociation enthalpy (kcal/mol)
dimethylamino    CN(C)c1cccc(C(=O)NCCN)c1         CN(C)c1cccc(C(=O)N[CH]CN)c1 + [H]         90.7
ethyl            CCc1cccc(C(=O)NCCN)c1            CCc1cccc(C(=O)N[CH]CN)c1 + [H]            91.5
methoxy          COc1cccc(C(=O)NCCN)c1            COc1cccc(C(=O)N[CH]CN)c1 + [H]            91.5
mercapto         NCCNC(=O)c1cccc(S)c1             NC[CH]NC(=O)c1cccc(S)c1 + [H]             91.6
aminomethyl      NCCNC(=O)c1cccc(CN)c1            NC[CH]NC(=O)c1cccc(CN)c1 + [H]            91.6
amino            NCCNC(=O)c1cccc(N)c1             NC[CH]NC(=O)c1cccc(N)c1 + [H]             91.7
acetamido        CC(=O)Nc1cccc(C(=O)NCCN)c1       CC(=O)Nc1cccc(C(=O)N[CH]CN)c1 + [H]       91.7
hydroxymethyl    NCCNC(=O)c1cccc(CO)c1            NC[CH]NC(=O)c1cccc(CO)c1 + [H]            91.7
vinyl            C=Cc1cccc(C(=O)NCCN)c1           C=Cc1cccc(C(=O)N[CH]CN)c1 + [H]           91.7
tert-butyl       CC(C)(C)c1cccc(C(=O)NCCN)c1      CC(C)(C)c1cccc(C(=O)N[CH]CN)c1 + [H]      91.7
carbamoyl        NCCNC(=O)c1cccc(C(N)=O)c1        NC[CH]NC(=O)c1cccc(C(N)=O)c1 + [H]        91.7
methylthio       CSc1cccc(C(=O)NCCN)c1            CSc1cccc(C(=O)N[CH]CN)c1 + [H]            91.7
carboxy          NCCNC(=O)c1cccc(C(=O)O)c1        NC[CH]NC(=O)c1cccc(C(=O)O)c1 + [H]        91.7
methyl           Cc1cccc(C(=O)NCCN)c1             Cc1cccc(C(=O)N[CH]CN)c1 + [H]             91.7
isopropyl        CC(C)c1cccc(C(=O)NCCN)c1         CC(C)c1cccc(C(=O)N[CH]CN)c1 + [H]         91.7
acetyl           CC(=O)c1cccc(C(=O)NCCN)c1        CC(=O)c1cccc(C(=O)N[CH]CN)c1 + [H]        91.7
phenyl           NCCNC(=O)c1cccc(-c2ccccc2)c1     NC[CH]NC(=O)c1cccc(-c2ccccc2)c1 + [H]     91.8
hydroxy          NCCNC(=O)c1cccc(O)c1             NC[CH]NC(=O)c1cccc(O)c1 + [H]             91.8
H                NCCNC(=O)c1ccccc1                NC[CH]NC(=O)c1ccccc1 + [H]                91.8
ethynyl          C#Cc1cccc(C(=O)NCCN)c1           C#Cc1cccc(C(=O)N[CH]CN)c1 + [H]           91.8
acetoxy          CC(=O)Oc1cccc(C(=O)NCCN)c1       CC(=O)Oc1cccc(C(=O)N[CH]CN)c1 + [H]       91.8
fluoro           NCCNC(=O)c1cccc(F)c1             NC[CH]NC(=O)c1cccc(F)c1 + [H]             91.8
bromo            NCCNC(=O)c1cccc(Br)c1            NC[CH]NC(=O)c1cccc(Br)c1 + [H]            91.9
chloro           NCCNC(=O)c1cccc(Cl)c1            NC[CH]NC(=O)c1cccc(Cl)c1 + [H]            91.9
trifluoromethyl  NCCNC(=O)c1cccc(C(F)(F)F)c1      NC[CH]NC(=O)c1cccc(C(F)(F)F)c1 + [H]      91.9
methylsulfonyl   CS(=O)(=O)c1cccc(C(=O)NCCN)c1    CS(=O)(=O)c1cccc(C(=O)N[CH]CN)c1 + [H]    91.9
nitro            NCCNC(=O)c1cccc([N+](=O)[O-])c1  NC[CH]NC(=O)c1cccc([N+](=O)[O-])c1 + [H]  92.0
cyano            N#Cc1cccc(C(=O)NCCN)c1           N#Cc1cccc(C(=O)N[CH]CN)c1 + [H]           92.0
formyl           NCCNC(=O)c1cccc(C=O)c1           NC[CH]NC(=O)c1cccc(C=O)c1 + [H]           92.1
methoxycarbonyl  COC(=O)c1cccc(C(=O)NCCN)c1       COC(=O)c1cccc(C(=O)N[CH]CN)c1 + [H]       92.2
cyclopropyl      NCCNC(=O)c1cccc(C2CC2)c1         NC[CH]NC(=O)c1cccc(C2CC2)c1 + [H]         92.3

substituent    molecule                 product                          bond dissociation enthalpy (kcal/mol)
2-thienyl      COC(O)(O)Cc1cccs1        COC([O])(O)Cc1cccs1 + [H]        111.1
phenyl         COC(O)(O)Cc1ccccc1       COC([O])(O)Cc1ccccc1 + [H]       111.2
H              COC(C)(O)O               COC(C)([O])O + [H]               111.3
acetamido      COC(O)(O)CNC(C)=O        COC([O])(O)CNC(C)=O + [H]        111.6
formyl         COC(O)(O)CC=O            COC([O])(O)CC=O + [H]            111.7
4-cyanophenyl  COC(O)(O)Cc1ccc(C#N)cc1  COC([O])(O)Cc1ccc(C#N)cc1 + [H]  111.8
acetyl         COC(O)(O)CC(C)=O         COC([O])(O)CC(C)=O + [H]         113.3